**Reaction thermochemistry, calculated (isolated molecules, 298.15 K, ±0.8 kcal/mol)**

reaction	type	heat of reaction (kcal/mol)	ΔG (kcal/mol)	log10 K
COC(=O)N1CCC(C#N)CC1=O + water, O → methanol, CO + N#CC1CCN(C(=O)O)C(=O)C1	hydrolysis of the C(=O)-O bond	-2.5	-3.0	2.2
COC(=O)N1CCC(C(C)(C)C)CC1=O + water, O → CC(C)(C)C1CCN(C(=O)O)C(=O)C1 + methanol, CO	hydrolysis of the C(=O)-O bond	-3.9	-4.4	3.2
COC(=O)N1CCC(C(F)(F)F)CC1=O + methane, C → COC(=O)N1CCC(C)CC1=O + fluoroform, FC(F)F	exchange of groups with methane	7.6	5.7	-4.2
COC(=O)N1CCC(C)CC1=O + chlorine, ClCl → COC(=O)N1CCC(C)C(Cl)C1=O + hydrogen chloride, Cl	chlorination of a saturated carbon	-26.9	-26.1	19.1
COC(=O)N1CCC(C2CC2)CC1=O + water, O → methanol, CO + O=C(O)N1CCC(C2CC2)CC1=O	hydrolysis of the C(=O)-O bond	-3.6	-4.1	3.0
COC(=O)N1CCC(CN)CC1=O + water, O → methanol, CO + NCC1CCN(C(=O)O)C(=O)C1	hydrolysis of the C(=O)-O bond	-3.7	-4.1	3.0
COC(=O)N1CCC(Cc2ccccc2)CC1=O + nitric acid, O[N+](=O)[O-] → COC(=O)N1CCC(Cc2ccccc2[N+](=O)[O-])CC1=O + water, O	nitration of the aromatic ring with nitric acid	-27.8	-25.8	18.9
COC(=O)N1CCC(Cl)CC1=O + water, O → methanol, CO + O=C(O)N1CCC(Cl)CC1=O	hydrolysis of the C(=O)-O bond	-3.1	-3.5	2.6